## Computed geometry (gas phase, Å, at the energy minimum)

35
C12H19N3O
H -1.1119 1.0115 2.9180
C 0.0824 1.7914 0.9131
H -2.6802 -2.3651 2.9781
H -1.8643 1.8851 -1.0143
C -1.9180 1.0283 -0.3482
H 3.2858 -1.5931 -0.8495
H 0.0807 -1.1568 2.8323
C 0.6827 2.2509 -0.4044
H 0.1241 1.5278 -2.9904
N -1.8235 -0.7576 1.9673
H -2.7508 1.0684 2.2176
C -2.5834 -1.2863 3.0851
C 0.8180 0.8473 -2.5126
H -1.5566 0.1447 -0.8738
C -1.7360 0.6893 2.0789
H 2.6466 -2.1505 -4.3394
H 0.9855 -0.3953 -4.2545
H 2.4180 0.3366 0.4115
O 0.7384 1.8609 1.9427
C 1.3053 -0.2370 -3.2326
H -2.1060 -1.0786 4.0550
N -1.1820 1.2760 0.8798
H -0.0323 2.8124 -1.0031
C 2.2001 -1.1300 -2.6440
C -0.5005 -1.3613 1.9218
H -3.5818 -0.8506 3.0929
H 0.0561 -0.9782 1.0685
H 3.5258 -2.6196 -3.0130
C 2.5928 -0.9084 -1.3218
C 1.2056 1.0745 -1.1955
C 2.1030 0.1781 -0.6124
H 1.4970 2.9200 -0.1336
H -2.9596 0.8622 -0.0852
N 2.6447 -2.2587 -3.3389
H -0.6057 -2.4385 1.8047

Structure: CN(C)CN(C)C(=O)Cc1ccc(N)cc1

33
C12H18N2O
H 1.3910 0.9089 1.9490
H -3.8648 0.2444 -0.3112
N -1.8979 0.9235 -0.3867
C -1.4141 -0.2493 -1.0985
H -0.3484 2.4573 -2.2175
H 0.7989 3.5718 -1.4591
C 0.6050 -2.9528 1.2953
H -2.9185 -0.1727 1.1283
H -2.1794 -0.5746 -1.8011
H -1.1754 -1.0847 -0.4244
C 1.5714 -0.8171 0.6914
C -0.8912 1.4747 0.5026
H -0.5154 0.0008 -1.6592
H 0.7362 -4.5026 -0.1845
H 1.9414 -3.0782 -1.8122
H -0.9169 3.5588 -0.9603
H 2.9540 0.7511 1.1544
C -0.0745 2.9522 -1.2859
C -3.0948 0.6045 0.3683
H 0.6095 -1.2224 2.5649
C 1.5222 1.5682 -0.1197
C 0.9721 -3.4772 0.0619
H -0.5350 0.7315 1.2232
C 1.9495 -1.3552 -0.5397
H -1.3682 2.2885 1.0564
H 2.4707 -0.7289 -1.2526
C 1.8811 0.6242 1.0193
H -3.4674 1.4978 0.8681
C 1.6485 -2.6749 -0.8529
N 0.2331 1.9923 -0.2392
C 0.9034 -1.6291 1.6051
H 0.0831 -3.5691 2.0141
O 2.3905 1.9384 -0.8976

Structure: CN(C)CN(C)C(=O)Cc1ccccc1

19
C4H9BBrNO3
O -2.2062 -1.8312 1.7281
C -0.3928 -0.1877 -1.7649
H 3.0756 1.1111 -0.3246
H -0.8824 -1.1606 -1.7631
H -1.3359 1.1721 1.0017
N -0.1228 0.2095 -0.3967
H -2.0731 -2.4450 2.4543
Br 1.8873 2.3347 -2.1239
H 0.5212 -0.2606 -2.3416
H 0.4853 -0.2902 2.3219
H -2.1653 0.0620 -0.0857
C -1.2731 0.1913 0.5232
H 2.3888 -0.0227 -1.5161
H -1.0480 0.5366 -2.2496
C 2.1999 0.8532 -0.9047
O 1.2164 0.9914 1.2409
O -0.1383 -1.0143 2.4999
C 1.0448 0.6873 0.0567
B -1.1814 -0.9369 1.6444

Structure: CN(CB(O)O)C(=O)CBr

22
C5H11BFNO3
C -0.6186 -1.6272 0.7222
F 0.6330 3.2405 -2.7252
H -0.8566 -1.5479 4.0778
C -0.2572 0.4316 -0.5060
H 1.5328 -2.0209 -1.1028
H 0.9325 0.7107 -2.2794
O -1.4749 0.0975 2.4344
N 0.2498 -0.7267 -0.0549
C 0.5923 1.2882 -1.4192
O -0.6075 -1.9383 3.2365
C -0.1919 2.4894 -1.8960
H 1.4828 1.6311 -0.8901
H 2.0391 -1.6019 0.5401
H -1.6567 0.5427 1.5892
H -1.5615 -1.7395 0.1809
H 2.2032 -0.4196 -0.7533
C 1.5777 -1.2158 -0.3673
H -0.1323 -2.6001 0.7426
H -0.5039 3.1184 -1.0673
O -1.3951 0.8042 -0.1936
H -1.0680 2.1949 -2.4677
B -0.9191 -1.1114 2.1990

Structure: CN(CB(O)O)C(=O)CCF

23
C5H12BNO4
H -0.0867 -2.4630 -0.9979
H 2.0001 1.2617 0.3855
H 1.7054 -2.1770 -3.8059
H 0.2769 0.7955 -2.4625
H -2.4288 1.9984 2.0535
O 0.4924 -2.5813 -1.7722
C -0.0160 -0.0523 -1.8492
H 0.4954 2.2081 0.3660
O -0.8990 -1.4772 0.2686
H 0.8016 0.6287 2.1107
C -1.2916 0.4814 2.5249
B 0.6484 -1.3925 -2.3951
O 1.3796 -1.3125 -3.5446
H -1.1042 -0.1441 -1.9111
N 0.3336 0.2689 -0.4527
O -1.5386 1.7103 1.8489
H -1.1867 0.6484 3.5992
C 1.0959 1.4821 -0.1790
C -0.0028 -0.0871 1.9658
C -0.2097 -0.4793 0.5191
H -2.1014 -0.2292 2.3518
H 0.2408 -1.0018 2.5040
H 1.3956 1.9138 -1.1279

Structure: CN(CB(O)O)C(=O)CCO

18
C5H8BrNO3
O 3.0351 -1.4759 1.6975
C 2.4531 -1.1599 0.6966
H 0.4677 -1.3251 1.3801
C 1.0374 -0.5907 0.8111
C -1.6595 0.7353 -1.5168
O 0.8112 -0.3622 -1.5707
C 0.3020 -0.2357 -0.4624
H -2.7120 0.4677 -1.4594
H 2.3211 -0.9709 -1.1674
H -1.5641 1.8201 -1.5678
Br -1.0810 2.4393 1.4468
N -0.9779 0.2250 -0.3340
H 1.1120 0.2966 1.4426
O 2.9840 -1.2813 -0.5118
H -1.1739 -0.0306 1.7281
H -2.6126 0.5717 0.8675
C -1.5308 0.5860 0.9165
H -1.2118 0.2906 -2.3965

Structure: CN(CBr)C(=O)CC(=O)O